Tautomeric equilibria, computed (isolated molecules, 298.15 K, machine-learned potential, ±0.5 kcal/mol)

tautomer A,tautomer B,ΔH (A to B) (kcal/mol),ΔG (A to B) (kcal/mol)
NCN1CC(C2CC2)CC1=O,NCN1CC(C2CC2)C=C1O,25.3,26.4
NCN1CC(Cc2ccccc2)CC1=O,NCN1CC(Cc2ccccc2)C=C1O,25.3,25.4
NCN1CC(Cl)CC1=O,NCN1CC(Cl)C=C1O,21.3,22.3
NCN1CCCC1=O,NCN1CCC=C1O,25.5,26.6
NN1CC(C(=O)O)CC1=O,NN1CC(=C(O)O)C=C1O,45.2,45.4
NN1CC(C(=O)O)CC1=O,NN1CC(=C(O)O)CC1=O,24.3,23.2
NN1CC(C(=O)O)CC1=O,NN1CC(C(=O)O)C=C1O,22.7,23.3
NN1CC(C(F)(F)F)CC1=O,NN1CC(C(F)(F)F)C=C1O,22.6,23.4
NN1CC(Cc2ccccc2)CC1=O,NN1CC(Cc2ccccc2)C=C1O,23.7,24.3
NN1CC(Cl)CC1=O,NN1CC(Cl)C=C1O,21.1,21.7